Isomers, computed (gas phase, 298.15 K)

C20H26N2O (±1.4 kJ/mol):

| isomer | ΔH relative to the lowest isomer listed (kJ/mol) |
| --- | --- |
| c1ccc2c(OC[C@H]3CCNCC[C@@H]4CCC[C@@H]43)cncc2c1 | 15 |
| c1ccc2c(OC[C@H]3CCNCC[C@@H]4CCC[C@H]43)cncc2c1 | 14 |
| c1ccc2c(OC[C@H]3CCNCC[C@H]4CCC[C@H]43)cncc2c1 | 14 |
| c1ccc2c(OC[C@H]3CCNCC[C@H]4CCC[C@@H]43)cncc2c1 | 0 |

C6H5N5O (±2 kJ/mol):

| isomer | ΔH relative to the lowest isomer listed (kJ/mol) |
| --- | --- |
| ONc1ccnc2ncnnc12 | 122 |
| N#Cc1nnn(CCO)c1C#N | 61 |
| COc1ncc2nncnc2n1 | 0 |

C6H4N2OS (±1.9 kJ/mol):

| isomer | ΔH relative to the lowest isomer listed (kJ/mol) |
| --- | --- |
| CC(=O)C#Cc1cnns1 | 234 |
| CC(=O)c1nc(C#N)cs1 | 0 |

C15H29NO4S (±4 kJ/mol):

| isomer | ΔH relative to the lowest isomer listed (kJ/mol) |
| --- | --- |
| CO[C@H]1CCS[C@@]2([C@@H](O)CCO)[C@@H]1C[C@H](N(C)C)[C@H]2OC | 107 |
| CC(C)(C)C1(S(=O)(=O)[C@H]2CC[C@@H](O)C[C@H](N)O2)CCCC1 | 0 |